Computed bond strengths of Nc1nc(F)co1 (gas phase, 298.15 K, from a machine-learned potential, ±0.4 kcal/mol)

| bond | radicals formed | bond dissociation enthalpy (kcal/mol) |
| --- | --- | --- |
| C-F | Nc1n[c]co1 + [F] | 129.7 |
| C-H | Nc1nc(F)[c]o1 + [H] | 120.0 |
| C-N | [NH2] + Fc1co[c]n1 | 116.5 |
| N-H | [NH]c1nc(F)co1 + [H] | 87.1 |